**Geometry, calculated (gas phase, Å, at the energy minimum)**

17
C5H7NO4
C -2.037 2.373 -0.323
C 0.872 -1.013 0.157
O 1.967 -0.656 0.517
C -0.290 -0.028 -0.063
H -2.153 1.884 -1.288
H 2.394 -2.999 -0.538
O -1.397 -0.389 -0.375
O -0.008 3.488 0.281
C 1.545 -3.227 0.099
C -0.591 2.455 0.054
H 1.104 1.362 0.413
N 0.134 1.256 0.149
O 0.507 -2.254 -0.096
H 1.101 -4.177 -0.170
H 1.862 -3.226 1.138
H -2.583 1.768 0.397
H -2.428 3.384 -0.353

Structure: COC(=O)C(=O)NC(C)=O

24
C12H11Cl
C 3.442 0.668 0.889
H 1.256 -0.283 -1.258
C -1.912 2.463 -0.330
H -0.403 -3.480 -0.137
C -0.908 2.351 0.623
H -2.292 -0.785 -1.152
H -3.200 1.451 -1.708
C -0.345 -1.393 0.655
H 4.063 1.286 1.489
H -0.395 -2.181 -1.414
Cl -2.542 4.029 -0.723
C -0.889 -0.052 0.294
H 1.591 -2.407 0.940
C -2.417 1.343 -0.973
C 1.038 -1.815 0.224
H -0.526 3.236 1.109
C -0.170 -2.458 -0.393
C 2.741 -0.027 0.197
H 0.390 1.001 1.657
C -1.899 0.092 -0.655
C -0.404 1.094 0.929
H -0.639 -1.743 1.636
C 1.893 -0.897 -0.619
H 2.528 -1.491 -1.279

Structure: C#CC[C@@H]1C[C@@H]1c1ccc(Cl)cc1